Vibrations, computed (gas phase, harmonic)

**C#CC/C=C/[N+](=O)[O-], C5H5NO2**

Harmonic vibrations (cm^-1): 54, 104, 148, 214, 222, 320, 342, 519, 605, 657, 670, 677, 776, 842, 888, 945, 1000, 1003, 1060, 1245, 1251, 1309, 1365, 1395, 1465, 1590, 1717, 2185, 3041, 3074, 3200, 3260, 3461
Zero-point energy: 58.0 kcal/mol
Entropy at 298.15 K (vibrations below 60 cm^-1 counted as 60): 371.8 J/(mol K)
Rotational constants (GHz): 4.968, 1.056, 0.875

**C#CC/C=C/[Si](C)(C)C, C8H14Si**

Harmonic vibrations (cm^-1): 28, 61, 91, 120, 154, 171, 177, 179, 193, 208, 212, 297, 302, 327, 360, 518, 621, 642, 653, 676, 698, 702, 721, 744, 783, 798, 863, 865, 885, 943, 963, 1017, 1070, 1192, 1277, 1287, 1288, 1295, 1324, 1343, 1458, 1461, 1462, 1471, 1471, 1472, 1479, 1665, 2175, 3027, 3027, 3028, 3033, 3086, 3092, 3108, 3109, 3111, 3113, 3114, 3114, 3140, 3465
Zero-point energy: 119.7 kcal/mol
Entropy at 298.15 K (vibrations below 60 cm^-1 counted as 60): 472.3 J/(mol K)
Rotational constants (GHz): 2.570, 0.557, 0.541

**C#CC/C=C\[Si](C)(C)C, C8H14Si**

Harmonic vibrations (cm^-1): 22, 52, 116, 127, 142, 154, 169, 184, 192, 217, 223, 245, 326, 376, 480, 526, 610, 643, 654, 677, 682, 701, 706, 710, 780, 781, 863, 864, 880, 930, 966, 1015, 1031, 1200, 1264, 1289, 1291, 1298, 1318, 1398, 1456, 1459, 1460, 1467, 1471, 1476, 1480, 1655, 2176, 3027, 3027, 3028, 3040, 3098, 3107, 3108, 3109, 3111, 3112, 3115, 3116, 3143, 3465
Zero-point energy: 119.8 kcal/mol
Entropy at 298.15 K (vibrations below 60 cm^-1 counted as 60): 468.0 J/(mol K)
Rotational constants (GHz): 2.367, 0.699, 0.675

**C#CC/C=C/c1ccncc1, C10H9N**

Harmonic vibrations (cm^-1): 18, 77, 89, 164, 173, 271, 310, 324, 384, 406, 521, 545, 648, 658, 675, 680, 736, 784, 846, 862, 880, 908, 966, 978, 1000, 1003, 1009, 1051, 1091, 1109, 1223, 1241, 1243, 1266, 1302, 1340, 1365, 1378, 1445, 1471, 1532, 1601, 1645, 1713, 2180, 3032, 3062, 3161, 3165, 3171, 3173, 3192, 3201, 3462
Zero-point energy: 99.7 kcal/mol
Entropy at 298.15 K (vibrations below 60 cm^-1 counted as 60): 414.8 J/(mol K)
Rotational constants (GHz): 3.340, 0.503, 0.439